## Vibrations (computed, isolated molecules, harmonic)

### CCCO/C=C\P(C)C, C7H15OP

Harmonic vibrations (cm^-1): 34, 38, 61, 116, 134, 191, 207, 211, 229, 244, 271, 280, 385, 458, 505, 635, 688, 722, 728, 741, 787, 830, 882, 895, 916, 927, 931, 969, 984, 1046, 1118, 1146, 1185, 1234, 1304, 1310, 1323, 1326, 1374, 1389, 1413, 1428, 1466, 1470, 1478, 1484, 1486, 1501, 1512, 1517, 1664, 3019, 3027, 3030, 3036, 3039, 3073, 3107, 3115, 3116, 3116, 3126, 3127, 3128, 3138, 3177
Zero-point energy: 130.9 kcal/mol
Entropy at 298.15 K (vibrations below 60 cm^-1 counted as 60): 457.1 J/(mol K)
Rotational constants (GHz): 2.500, 0.667, 0.643

### CCCO/C=C\c1ccc(OC)cc1, C12H16O2

Harmonic vibrations (cm^-1): 20, 33, 56, 78, 104, 128, 159, 218, 235, 252, 268, 306, 315, 362, 424, 441, 475, 503, 528, 572, 641, 699, 729, 756, 771, 802, 826, 840, 850, 886, 918, 932, 960, 978, 992, 1031, 1050, 1084, 1117, 1130, 1147, 1183, 1194, 1200, 1213, 1223, 1266, 1288, 1305, 1326, 1339, 1353, 1381, 1408, 1421, 1440, 1459, 1480, 1486, 1502, 1506, 1514, 1515, 1518, 1553, 1619, 1660, 1705, 3020, 3021, 3038, 3040, 3075, 3087, 3105, 3116, 3127, 3141, 3156, 3174, 3182, 3204, 3212, 3234
Zero-point energy: 161.0 kcal/mol
Entropy at 298.15 K (vibrations below 60 cm^-1 counted as 60): 498.8 J/(mol K)
Rotational constants (GHz): 1.354, 0.307, 0.270

### CCO/C=C/B(O)O, C4H9BO3

Harmonic vibrations (cm^-1): 61, 78, 113, 156, 216, 240, 317, 333, 426, 477, 494, 551, 632, 663, 817, 847, 878, 889, 1004, 1009, 1036, 1060, 1141, 1191, 1200, 1278, 1309, 1367, 1400, 1406, 1417, 1436, 1494, 1510, 1529, 1662, 3023, 3054, 3066, 3134, 3141, 3171, 3202, 3869, 3902
Zero-point energy: 87.5 kcal/mol
Entropy at 298.15 K (vibrations below 60 cm^-1 counted as 60): 395.6 J/(mol K)
Rotational constants (GHz): 6.282, 0.772, 0.693

### CCO/C=C\CCl, C5H9ClO

Harmonic vibrations (cm^-1): 34, 38, 84, 147, 246, 250, 289, 424, 505, 628, 723, 782, 824, 901, 941, 948, 1019, 1099, 1152, 1161, 1188, 1226, 1274, 1303, 1311, 1398, 1424, 1450, 1494, 1498, 1510, 1531, 1720, 3018, 3054, 3062, 3102, 3136, 3141, 3156, 3172, 3213
Zero-point energy: 83.7 kcal/mol
Entropy at 298.15 K (vibrations below 60 cm^-1 counted as 60): 390.1 J/(mol K)
Rotational constants (GHz): 5.029, 0.807, 0.742

### CCO/C=C/CF, C5H9FO

Harmonic vibrations (cm^-1): 74, 93, 142, 176, 243, 318, 346, 361, 496, 673, 814, 844, 876, 969, 975, 1017, 1064, 1142, 1167, 1191, 1249, 1276, 1310, 1317, 1375, 1404, 1416, 1437, 1494, 1510, 1518, 1530, 1707, 3021, 3055, 3059, 3065, 3111, 3136, 3143, 3190, 3210
Zero-point energy: 85.1 kcal/mol
Entropy at 298.15 K (vibrations below 60 cm^-1 counted as 60): 369.9 J/(mol K)
Rotational constants (GHz): 9.318, 0.945, 0.906